## Bond dissociation enthalpies (calculated, gas phase, 298.15 K, some bonds left out, machine-learned potential, ±2 kJ/mol)

### COC(=O)c1cc(P(C)C)[nH]n1

{"bond": "C-O", "radicals_formed": "[CH3] + CP(C)c1cc(C([O])=O)n[nH]1", "bond_dissociation_enthalpy_kj_per_mol": 368}
{"bond": "C-O", "radicals_formed": "C[O] + CP(C)c1cc([C]=O)n[nH]1", "bond_dissociation_enthalpy_kj_per_mol": 417}
{"bond": "C-C", "radicals_formed": "CO[C]=O + CP(C)c1c[c]n[nH]1", "bond_dissociation_enthalpy_kj_per_mol": 463}
{"bond": "C-P", "radicals_formed": "COC(=O)c1c[c][nH]n1 + C[P]C", "bond_dissociation_enthalpy_kj_per_mol": 396}
{"bond": "C-P", "radicals_formed": "COC(=O)c1cc([P]C)[nH]n1 + [CH3]", "bond_dissociation_enthalpy_kj_per_mol": 295}
{"bond": "C-H", "radicals_formed": "[CH2]OC(=O)c1cc(P(C)C)[nH]n1 + [H]", "bond_dissociation_enthalpy_kj_per_mol": 415}
{"bond": "C-H", "radicals_formed": "COC(=O)c1[c]c(P(C)C)[nH]n1 + [H]", "bond_dissociation_enthalpy_kj_per_mol": 508}
{"bond": "C-H", "radicals_formed": "[CH2]P(C)c1cc(C(=O)OC)n[nH]1 + [H]", "bond_dissociation_enthalpy_kj_per_mol": 409}
{"bond": "N-H", "radicals_formed": "COC(=O)C1=N[N]C(P(C)C)=C1 + [H]", "bond_dissociation_enthalpy_kj_per_mol": 433}

### COC(=O)c1ccn[nH]1

{"bond": "C-O", "radicals_formed": "[CH3] + [O]C(=O)c1ccn[nH]1", "bond_dissociation_enthalpy_kj_per_mol": 378}
{"bond": "C-O", "radicals_formed": "C[O] + O=[C]c1ccn[nH]1", "bond_dissociation_enthalpy_kj_per_mol": 426}
{"bond": "C-C", "radicals_formed": "CO[C]=O + [c]1ccn[nH]1", "bond_dissociation_enthalpy_kj_per_mol": 482}
{"bond": "C-H", "radicals_formed": "[CH2]OC(=O)c1ccn[nH]1 + [H]", "bond_dissociation_enthalpy_kj_per_mol": 416}
{"bond": "C-H", "radicals_formed": "COC(=O)c1[c]cn[nH]1 + [H]", "bond_dissociation_enthalpy_kj_per_mol": 508}
{"bond": "C-H", "radicals_formed": "COC(=O)c1c[c]n[nH]1 + [H]", "bond_dissociation_enthalpy_kj_per_mol": 494}
{"bond": "N-H", "radicals_formed": "COC(=O)C1=CC=N[N]1 + [H]", "bond_dissociation_enthalpy_kj_per_mol": 472}

### COCc1cc(-c2ccc(C(F)(F)F)cc2)[nH]n1

{"bond": "C-O", "radicals_formed": "[CH3] + [O]Cc1cc(-c2ccc(C(F)(F)F)cc2)[nH]n1", "bond_dissociation_enthalpy_kj_per_mol": 352}
{"bond": "C-O", "radicals_formed": "C[O] + [CH2]c1cc(-c2ccc(C(F)(F)F)cc2)[nH]n1", "bond_dissociation_enthalpy_kj_per_mol": 314}
{"bond": "C-C", "radicals_formed": "[CH2]OC + FC(F)(F)c1ccc(-c2c[c]n[nH]2)cc1", "bond_dissociation_enthalpy_kj_per_mol": 440}
{"bond": "C-C", "radicals_formed": "COCc1c[c][nH]n1 + FC(F)(F)c1cc[c]cc1", "bond_dissociation_enthalpy_kj_per_mol": 525}
{"bond": "C-C", "radicals_formed": "COCc1cc(-c2cc[c]cc2)[nH]n1 + F[C](F)F", "bond_dissociation_enthalpy_kj_per_mol": 462}
{"bond": "C-F", "radicals_formed": "COCc1cc(-c2ccc([C](F)F)cc2)[nH]n1 + [F]", "bond_dissociation_enthalpy_kj_per_mol": 493}
{"bond": "C-H", "radicals_formed": "[CH2]OCc1cc(-c2ccc(C(F)(F)F)cc2)[nH]n1 + [H]", "bond_dissociation_enthalpy_kj_per_mol": 404}
{"bond": "C-H", "radicals_formed": "CO[CH]c1cc(-c2ccc(C(F)(F)F)cc2)[nH]n1 + [H]", "bond_dissociation_enthalpy_kj_per_mol": 362}
{"bond": "C-H", "radicals_formed": "COCc1[c]c(-c2ccc(C(F)(F)F)cc2)[nH]n1 + [H]", "bond_dissociation_enthalpy_kj_per_mol": 505}
{"bond": "C-H", "radicals_formed": "COCc1cc(-c2[c]cc(C(F)(F)F)cc2)[nH]n1 + [H]", "bond_dissociation_enthalpy_kj_per_mol": 471}
{"bond": "C-H", "radicals_formed": "COCc1cc(-c2c[c]c(C(F)(F)F)cc2)[nH]n1 + [H]", "bond_dissociation_enthalpy_kj_per_mol": 478}
{"bond": "N-H", "radicals_formed": "COCC1=N[N]C(c2ccc(C(F)(F)F)cc2)=C1 + [H]", "bond_dissociation_enthalpy_kj_per_mol": 417}

### COCc1cc(C(N)=O)n[nH]1

{"bond": "C-O", "radicals_formed": "[CH3] + NC(=O)c1cc(C[O])[nH]n1", "bond_dissociation_enthalpy_kj_per_mol": 352}
{"bond": "C-O", "radicals_formed": "C[O] + [CH2]c1cc(C(N)=O)n[nH]1", "bond_dissociation_enthalpy_kj_per_mol": 307}
{"bond": "C-C", "radicals_formed": "[CH2]OC + NC(=O)c1c[c][nH]n1", "bond_dissociation_enthalpy_kj_per_mol": 451}
{"bond": "C-C", "radicals_formed": "COCc1c[c]n[nH]1 + N[C]=O", "bond_dissociation_enthalpy_kj_per_mol": 455}
{"bond": "C-N", "radicals_formed": "COCc1cc([C]=O)n[nH]1 + [NH2]", "bond_dissociation_enthalpy_kj_per_mol": 427}
{"bond": "C-H", "radicals_formed": "[CH2]OCc1cc(C(N)=O)n[nH]1 + [H]", "bond_dissociation_enthalpy_kj_per_mol": 407}
{"bond": "C-H", "radicals_formed": "CO[CH]c1cc(C(N)=O)n[nH]1 + [H]", "bond_dissociation_enthalpy_kj_per_mol": 354}
{"bond": "C-H", "radicals_formed": "COCc1[c]c(C(N)=O)n[nH]1 + [H]", "bond_dissociation_enthalpy_kj_per_mol": 511}
{"bond": "N-H", "radicals_formed": "COCc1cc(C([NH])=O)n[nH]1 + [H]", "bond_dissociation_enthalpy_kj_per_mol": 481}
{"bond": "N-H", "radicals_formed": "COCC1=CC(C(N)=O)=N[N]1 + [H]", "bond_dissociation_enthalpy_kj_per_mol": 458}

### COCc1cc[nH]n1

{"bond": "C-O", "radicals_formed": "[CH3] + [O]Cc1cc[nH]n1", "bond_dissociation_enthalpy_kj_per_mol": 351}
{"bond": "C-O", "radicals_formed": "C[O] + [CH2]c1cc[nH]n1", "bond_dissociation_enthalpy_kj_per_mol": 314}
{"bond": "C-C", "radicals_formed": "[CH2]OC + [c]1cc[nH]n1", "bond_dissociation_enthalpy_kj_per_mol": 439}
{"bond": "C-H", "radicals_formed": "[CH2]OCc1cc[nH]n1 + [H]", "bond_dissociation_enthalpy_kj_per_mol": 403}
{"bond": "C-H", "radicals_formed": "CO[CH]c1cc[nH]n1 + [H]", "bond_dissociation_enthalpy_kj_per_mol": 363}
{"bond": "C-H", "radicals_formed": "COCc1[c]c[nH]n1 + [H]", "bond_dissociation_enthalpy_kj_per_mol": 506}
{"bond": "C-H", "radicals_formed": "COCc1c[c][nH]n1 + [H]", "bond_dissociation_enthalpy_kj_per_mol": 499}
{"bond": "N-H", "radicals_formed": "COCC1=N[N]C=C1 + [H]", "bond_dissociation_enthalpy_kj_per_mol": 445}

### COc1cc(C(=O)O)n[nH]1

{"bond": "C-O", "radicals_formed": "[CH3] + [O]c1cc(C(=O)O)n[nH]1", "bond_dissociation_enthalpy_kj_per_mol": 246}
{"bond": "C-O", "radicals_formed": "C[O] + O=C(O)c1c[c][nH]n1", "bond_dissociation_enthalpy_kj_per_mol": 456}
{"bond": "C-C", "radicals_formed": "COc1c[c]n[nH]1 + O=[C]O", "bond_dissociation_enthalpy_kj_per_mol": 463}
{"bond": "C-O", "radicals_formed": "COc1cc([C]=O)n[nH]1 + [OH]", "bond_dissociation_enthalpy_kj_per_mol": 460}
{"bond": "C-H", "radicals_formed": "[CH2]Oc1cc(C(=O)O)n[nH]1 + [H]", "bond_dissociation_enthalpy_kj_per_mol": 418}
{"bond": "C-H", "radicals_formed": "COc1[c]c(C(=O)O)n[nH]1 + [H]", "bond_dissociation_enthalpy_kj_per_mol": 514}
{"bond": "O-H", "radicals_formed": "COc1cc(C([O])=O)n[nH]1 + [H]", "bond_dissociation_enthalpy_kj_per_mol": 464}
{"bond": "N-H", "radicals_formed": "COC1=CC(C(=O)O)=N[N]1 + [H]", "bond_dissociation_enthalpy_kj_per_mol": 407}

### COc1cc(C(N)=O)n[nH]1

{"bond": "C-O", "radicals_formed": "[CH3] + NC(=O)c1cc([O])[nH]n1", "bond_dissociation_enthalpy_kj_per_mol": 240}
{"bond": "C-O", "radicals_formed": "C[O] + NC(=O)c1c[c][nH]n1", "bond_dissociation_enthalpy_kj_per_mol": 453}
{"bond": "C-C", "radicals_formed": "COc1c[c]n[nH]1 + N[C]=O", "bond_dissociation_enthalpy_kj_per_mol": 454}
{"bond": "C-N", "radicals_formed": "COc1cc([C]=O)n[nH]1 + [NH2]", "bond_dissociation_enthalpy_kj_per_mol": 428}
{"bond": "C-H", "radicals_formed": "[CH2]Oc1cc(C(N)=O)n[nH]1 + [H]", "bond_dissociation_enthalpy_kj_per_mol": 416}
{"bond": "C-H", "radicals_formed": "COc1[c]c(C(N)=O)n[nH]1 + [H]", "bond_dissociation_enthalpy_kj_per_mol": 513}
{"bond": "N-H", "radicals_formed": "COC1=CC(C(N)=O)=N[N]1 + [H]", "bond_dissociation_enthalpy_kj_per_mol": 402}

### COc1cc(C=O)[nH]n1

{"bond": "C-O", "radicals_formed": "[CH3] + [O]c1cc(C=O)[nH]n1", "bond_dissociation_enthalpy_kj_per_mol": 279}
{"bond": "C-O", "radicals_formed": "C[O] + O=Cc1c[c]n[nH]1", "bond_dissociation_enthalpy_kj_per_mol": 454}
{"bond": "C-C", "radicals_formed": "COc1c[c][nH]n1 + [CH]=O", "bond_dissociation_enthalpy_kj_per_mol": 444}
{"bond": "C-H", "radicals_formed": "[CH2]Oc1cc(C=O)[nH]n1 + [H]", "bond_dissociation_enthalpy_kj_per_mol": 414}
{"bond": "C-H", "radicals_formed": "COc1[c]c(C=O)[nH]n1 + [H]", "bond_dissociation_enthalpy_kj_per_mol": 511}
{"bond": "C-H", "radicals_formed": "COc1cc([C]=O)[nH]n1 + [H]", "bond_dissociation_enthalpy_kj_per_mol": 386}
{"bond": "N-H", "radicals_formed": "COC1=N[N]C(C=O)=C1 + [H]", "bond_dissociation_enthalpy_kj_per_mol": 417}